Computed proton affinities (isolated molecules, 298.15 K, machine-learned potential, ±0.6 kcal/mol)

CC(C)(C)C(O)(Br)c1ncsc1Cl:

ion formed: atom; proton affinity (kcal/mol)
CC(C)(C)C(O)(Br)c1[nH+]csc1Cl: N; 217.6

CC(C)(C)C(OC=CC=NO)c1nc(Br)ns1:

CC(C)(C)C(OC=CC=NO)c1[nH+]c(Br)ns1: N; 219.9
CC(C)(C)C(OC=CC=[NH+]O)c1nc(Br)ns1: N; 216.7
CC(C)(C)C(OC=CC=NO)c1nc(Br)[nH+]s1: N; 206.4

CC(C)(C)C(Oc1ccc[nH]1)C(O)Cc1ncc(C(=O)O)[nH]1:

CC(C)(C)C(Oc1ccc[nH]1)C(O)Cc1[nH]c(C(=O)O)c[nH+]1: N; 234.9
CC(C)(C)C(Oc1ccc[nH]1)C(O)Cc1ncc(C(O)=[OH+])[nH]1: O; 209.1

CC(C)(C)C(Oc1ccccc1)c1cnc[nH]1:

CC(C)(C)C(Oc1ccccc1)c1c[nH+]c[nH]1: N; 232.0

CC(C)(C)C(Sc1ncns1)c1cccc2oc3ccccc3c12:

CC(C)(C)C(Sc1[nH+]cns1)c1cccc2oc3ccccc3c12: N; 222.2
CC(C)(C)C(Sc1nc[nH+]s1)c1cccc2oc3ccccc3c12: N; 213.5
CC(C)(C)C([SH+]c1ncns1)c1cccc2oc3ccccc3c12: S; 195.2

CC(C)(C)C(c1c[nH]cn1)S(N)(=O)=O:

CC(C)(C)C(c1c[nH]c[nH+]1)S(N)(=O)=O: N; 229.5